Bond dissociation enthalpy by substituent (calculated, gas phase, 298.15 K, machine-learned potential, ±2 kJ/mol)

substituent: molecule, product, bond dissociation enthalpy (kJ/mol)
- aminomethyl: CN(CCN)C(=O)CO, [CH3] + NCC[N]C(=O)CO, 374.6
- carboxy: CN(CC(=O)O)C(=O)CO, [CH3] + O=C(O)C[N]C(=O)CO, 383.7
- bromo: CN(CBr)C(=O)CO, [CH3] + O=C(CO)[N]CBr, 388.4
- methylthio: CSCN(C)C(=O)CO, CSC[N]C(=O)CO + [CH3], 377.4
- fluoro: CN(CF)C(=O)CO, [CH3] + O=C(CO)[N]CF, 389.1

- acetoxy: CCC(O)C(=O)OCOC(C)=O, CC[CH]C(=O)OCOC(C)=O + [OH], 376.7
- vinyl: C=CCOC(=O)C(O)CC, C=CCOC(=O)[CH]CC + [OH], 379.1
- nitro: CCC(O)C(=O)OC[N+](=O)[O-], CC[CH]C(=O)OC[N+](=O)[O-] + [OH], 372.5
- phenyl: CCC(O)C(=O)OCc1ccccc1, CC[CH]C(=O)OCc1ccccc1 + [OH], 382.4
- acetamido: CCC(O)C(=O)OCNC(C)=O, CC[CH]C(=O)OCNC(C)=O + [OH], 388.3